Computed conformers (isolated molecules, atoms numbered as in the SMILES, hydrogens last, ±0.004 eV)

**C#C[C@@](C)(CO)n1cnnc1**

conformer: shape | ΔE (eV)
- 1: C2-C3-C5-O6 179°; C3-C5-O6-H18 -79°; C2-C3-N7-C8 -35° | 0.000
- 2: C2-C3-C5-O6 60°; C3-C5-O6-H18 70°; C2-C3-N7-C8 -23° | 0.052
- 3: C2-C3-C5-O6 60°; C3-C5-O6-H18 -59°; C2-C3-N7-C8 54° | 0.057
- 4: C2-C3-C5-O6 -65°; C3-C5-O6-H18 167°; C2-C3-N7-C8 -35° | 0.111

**CC(=O)C1=CCC[C@@H]1CF**

- 1: C1-C2-C4-C5 -2°; C7-C8-C9-F10 -53° | 0.000
- 2: C1-C2-C4-C5 12°; C7-C8-C9-F10 -61° | 0.033
- 3: C1-C2-C4-C5 15°; C7-C8-C9-F10 -169° | 0.134
- 4: C1-C2-C4-C5 -166°; C7-C8-C9-F10 69° | 0.142
- 5: C1-C2-C4-C5 2°; C7-C8-C9-F10 144° | 0.229

**CC(=O)c1ccc(-c2ccccc2)c(N(C)C)c1**

- 1: C1-C2-C4-C5 1°; C6-C7-C8-C9 -50°; C7-C14-N15-C16 -64° | 0.000
- 2: C1-C2-C4-C5 179°; C6-C7-C8-C9 50°; C7-C14-N15-C16 65° | 0.027

**CCCC(=O)c1nc(Br)ns1**

- 1: C1-C2-C3-C4 180°; C2-C3-C4-O5 0°; C3-C4-C6-N7 0° | 0.000
- 2: C1-C2-C3-C4 71°; C2-C3-C4-O5 9°; C3-C4-C6-N7 1° | 0.003
- 3: C1-C2-C3-C4 180°; C2-C3-C4-O5 99°; C3-C4-C6-N7 -4° | 0.014
- 4: C1-C2-C3-C4 -62°; C2-C3-C4-O5 103°; C3-C4-C6-N7 -6° | 0.020
- 5: C1-C2-C3-C4 63°; C2-C3-C4-O5 74°; C3-C4-C6-N7 -1° | 0.037

**N#Cc1ccc([C@@H]2N[C@H]2[C@@H]2CO2)cc1**

- 1: C5-C6-C7-N8 13°; N8-C9-C10-C11 116° | 0.000
- 2: C5-C6-C7-N8 -170°; N8-C9-C10-C11 -115° | 0.069
- 3: C5-C6-C7-N8 140°; N8-C9-C10-C11 -123° | 0.142
- 4: C5-C6-C7-N8 -62°; N8-C9-C10-C11 -122° | 0.143

**N#Cc1ccc([C@@H]2N[C@H]2[C@H]2CO2)cc1**

- 1: C5-C6-C7-N8 -165°; N8-C9-C10-C11 -43° | 0.000
- 2: C5-C6-C7-N8 -168°; N8-C9-C10-C11 -163° | 0.097
- 3: C5-C6-C7-N8 -173°; N8-C9-C10-C11 53° | 0.158
- 4: C5-C6-C7-N8 131°; N8-C9-C10-C11 80° | 0.226